Calculated reaction thermochemistry (gas phase, 298.15 K, ±0.8 kcal/mol):

reaction: type, reaction enthalpy (kcal/mol), ΔG (kcal/mol)
C=CC1COC(OC(C)=O)C1 + water (O) → C=CC1COC(O)C1 + acetic acid (CC(=O)O): hydrolysis of the C(=O)-O bond, 0.2, -1.4
C=CC1COC(OC(C)=O)C1 + water (O) → CC(=O)OC1CC(C(C)O)CO1: addition of water to the C=C bond, -12.5, -1.0
C=CC1COC(OC(C)=O)C1 + methane (C) → C=CC1COC(OC=O)C1 + ethane (CC): exchange of groups with methane, 9.6, 9.1
C=CC1COC(OC(C)=O)C1 + 1,3-butadiene (C=CC=C) → CC(=O)OC1CC(C2CC=CCC2)CO1: Diels-Alder reaction with 1,3-butadiene, -40.1, -25.1
C=CC1COC(OC(C)=O)C1 + hydrogen bromide (Br) → CC(=O)OC1CC(C(C)Br)CO1: addition of hydrogen bromide to the C=C bond, -19.9, -9.0
C=CC1COC(OC(C)=O)C1 + chlorine (ClCl) → C=CC1COC(OC(C)=O)C1Cl + hydrogen chloride (Cl): chlorination of a saturated carbon, -28.8, -28.2
C=CC1COC(OC(C)=O)C1 + water (O) → CC(=O)OC1CC(CCO)CO1: addition of water to the C=C bond, -8.8, 2.3
C=CC1COC(OC(C)=O)C1 + hydrogen bromide (Br) → CC(=O)OC1CC(CCBr)CO1: addition of hydrogen bromide to the C=C bond, -17.2, -6.2
CCC(NC(=O)c1ccccc1)c1ccccc1 + nitric acid (O[N+](=O)[O-]) → CCC(NC(=O)c1ccccc1)c1ccc([N+](=O)[O-])cc1 + water (O): nitration of the aromatic ring with nitric acid, -30.1, -28.2
CCC(NC(=O)c1ccccc1)c1ccccc1 + chlorine (ClCl) → CC(Cl)C(NC(=O)c1ccccc1)c1ccccc1 + hydrogen chloride (Cl): chlorination of a saturated carbon, -31.2, -30.1
CCC(NC(=O)c1ccccc1)c1ccccc1 + chlorine (ClCl) → CCC(Cl)(NC(=O)c1ccccc1)c1ccccc1 + hydrogen chloride (Cl): chlorination of a saturated carbon, -28.3, -26.9
CCC(NC(=O)c1ccccc1)c1ccccc1 + methane (C) → CCC(NC=O)c1ccccc1 + toluene (Cc1ccccc1): exchange of groups with methane, 8.8, 5.2
CCC(NC(=O)c1ccccc1)c1ccccc1 + water (O) → CCC(N)c1ccccc1 + benzoic acid (O=C(O)c1ccccc1): hydrolysis of the C(=O)-N bond, 4.9, 3.0
CCC(NC(=O)c1ccccc1)c1ccccc1 + chlorine (ClCl) → CCC(NC(=O)c1ccccc1)c1ccc(Cl)cc1 + hydrogen chloride (Cl): chlorination of the aromatic ring, -29.2, -28.5
CCC(NC(=O)c1ccccc1)c1ccccc1 + nitric acid (O[N+](=O)[O-]) → CCC(NC(=O)c1ccccc1)c1cccc([N+](=O)[O-])c1 + water (O): nitration of the aromatic ring with nitric acid, -30.6, -28.9
CCC(NC(=O)c1ccccc1)c1ccccc1 + methane (C) → CCCNC(=O)c1ccccc1 + toluene (Cc1ccccc1): exchange of groups with methane, 4.9, 1.2
O=Cc1cccc(C=CCC(F)(F)F)c1 + water (O) → O=Cc1cccc(CC(O)CC(F)(F)F)c1: addition of water to the C=C bond, -8.4, 3.5
O=Cc1cccc(C=CCC(F)(F)F)c1 + hydrogen cyanide (C#N) → N#CC(O)c1cccc(C=CCC(F)(F)F)c1: addition of hydrogen cyanide to the carbonyl group, -8.0, 3.0
O=Cc1cccc(C=CCC(F)(F)F)c1 + nitric acid (O[N+](=O)[O-]) → O=Cc1ccc([N+](=O)[O-])c(C=CCC(F)(F)F)c1 + water (O): nitration of the aromatic ring with nitric acid, -25.2, -23.5
O=Cc1cccc(C=CCC(F)(F)F)c1 + chlorine (ClCl) → O=Cc1cccc(C=CC(Cl)C(F)(F)F)c1 + hydrogen chloride (Cl): chlorination of a saturated carbon, -24.5, -23.7
O=Cc1cccc(C=CCC(F)(F)F)c1 + nitric acid (O[N+](=O)[O-]) → O=Cc1cccc(C=CCC(F)(F)F)c1[N+](=O)[O-] + water (O): nitration of the aromatic ring with nitric acid, -22.3, -20.8
O=Cc1cccc(C=CCC(F)(F)F)c1 + hydrogen peroxide (OO) → O=C(O)c1cccc(C=CCC(F)(F)F)c1 + water (O): oxidation of the C(=O)-H group with hydrogen peroxide, -87.2, -85.7
O=Cc1cccc(C=CCC(F)(F)F)c1 + chlorine (ClCl) → O=Cc1cccc(C=CCC(F)(F)F)c1Cl + hydrogen chloride (Cl): chlorination of the aromatic ring, -26.4, -25.6
O=Cc1cccc(C=CCC(F)(F)F)c1 + hydroxylamine (NO) → ON=Cc1cccc(C=CCC(F)(F)F)c1 + water (O): oxime formation, -12.6, -11.4
CC(=O)NCOC(=O)c1cccc(Br)c1 + water (O) → acetic acid (CC(=O)O) + NCOC(=O)c1cccc(Br)c1: hydrolysis of the C(=O)-N bond, 4.2, 2.0
CC(=O)NCOC(=O)c1cccc(Br)c1 + chlorine (ClCl) → CC(=O)NCOC(=O)c1cc(Br)ccc1Cl + hydrogen chloride (Cl): chlorination of the aromatic ring, -23.0, -22.5
CC(=O)NCOC(=O)c1cccc(Br)c1 + hydrogen chloride (Cl) → CC(=O)NCOC(=O)c1cccc(Cl)c1 + hydrogen bromide (Br): exchange of bromine for chlorine, 1.1, 1.0
CC(=O)NCOC(=O)c1cccc(Br)c1 + chlorine (ClCl) → CC(=O)NCOC(=O)c1cccc(Br)c1Cl + hydrogen chloride (Cl): chlorination of the aromatic ring, -19.4, -19.0
CC(=O)NCOC(=O)c1cccc(Br)c1 + chlorine (ClCl) → CC(=O)NC(Cl)OC(=O)c1cccc(Br)c1 + hydrogen chloride (Cl): chlorination of a saturated carbon, -25.8, -25.6
CC(=O)NCOC(=O)c1cccc(Br)c1 + chlorine (ClCl) → O=C(CCl)NCOC(=O)c1cccc(Br)c1 + hydrogen chloride (Cl): chlorination of a saturated carbon, -26.1, -24.6
CC(=O)NCOC(=O)c1cccc(Br)c1 + methane (C) → ethane (CC) + O=CNCOC(=O)c1cccc(Br)c1: exchange of groups with methane, 9.3, 9.0
CC(=O)NCOC(=O)c1cccc(Br)c1 + water (O) → CC(=O)NCO + O=C(O)c1cccc(Br)c1: hydrolysis of the C(=O)-O bond, 3.0, 0.9
CC(CO)c1ccncc1 + nitric acid (O[N+](=O)[O-]) → CC(CO)c1ccnc([N+](=O)[O-])c1 + water (O): nitration of the aromatic ring with nitric acid, -28.8, -27.4
CC(CO)c1ccncc1 → CC(C=O)c1ccncc1 + hydrogen ([H][H]): loss of hydrogen from the alcohol, 18.1, 9.0
CC(CO)c1ccncc1 → C=C(C)c1ccncc1 + water (O): loss of water, 6.2, -4.8
CC(CO)c1ccncc1 + chlorine (ClCl) → CC(Cl)(CO)c1ccncc1 + hydrogen chloride (Cl): chlorination of a saturated carbon, -30.9, -29.6
CC(CO)c1ccncc1 + methane (C) → CC(C)c1ccncc1 + methanol (CO): exchange of groups with methane, 6.3, 4.2
CC(CO)c1ccncc1 + nitric acid (O[N+](=O)[O-]) → CC(CO)c1ccncc1[N+](=O)[O-] + water (O): nitration of the aromatic ring with nitric acid, -26.4, -24.4
CC(CO)c1ccncc1 + chlorine (ClCl) → CC(CO)c1ccnc(Cl)c1 + hydrogen chloride (Cl): chlorination of the aromatic ring, -30.8, -30.2
CC(CO)c1ccncc1 + chlorine (ClCl) → CC(CO)c1ccncc1Cl + hydrogen chloride (Cl): chlorination of the aromatic ring, -28.0, -27.4
C=CC=Cn1cccc1 + hydrogen chloride (Cl) → CC(Cl)C=Cn1cccc1: addition of hydrogen chloride to the C=C bond, -12.5, -2.0
C=CC=Cn1cccc1 + methane (C) → propene (C=CC) + C=Cn1cccc1: exchange of groups with methane, 8.4, 6.3
C=CC=Cn1cccc1 + methane (C) → ethylene (C=C) + CC=Cn1cccc1: exchange of groups with methane, 9.3, 8.1
C=CC=Cn1cccc1 + water (O) → C=CC(O)Cn1cccc1: addition of water to the C=C bond, -4.6, 6.7
C=CC=Cn1cccc1 + hydrogen bromide (Br) → CC(Br)C=Cn1cccc1: addition of hydrogen bromide to the C=C bond, -14.8, -4.2
C=CC=Cn1cccc1 + nitric acid (O[N+](=O)[O-]) → C=CC=Cn1cccc1[N+](=O)[O-] + water (O): nitration of the aromatic ring with nitric acid, -26.5, -24.9
C=CC=Cn1cccc1 + hydrogen ([H][H]) → CCC=Cn1cccc1: hydrogenation of the C=C bond, -25.7, -17.4
C=CC=Cn1cccc1 + 1,3-butadiene (C=CC=C) → C1=CCC(C=Cn2cccc2)CC1: Diels-Alder reaction with 1,3-butadiene, -35.3, -20.8